Calculated positions (Å) and forces (meV/Å, ±9), distorted molecules. Atoms in the order of the SMILES, hydrogens last

O=[N+]([O-])[C@H]1C=CCC[C@@H]1Cc1ccccc1

Energy above the relaxed shape: 2689 meV

31
positions, forces
O -0.954 3.475 0.518 -1050 -2373 -2012
N -1.252 2.490 -0.249 -659 1753 1499
O -2.382 2.246 -0.709 1524 561 689
C -0.112 1.554 -0.579 -2206 -157 -37
C 0.788 2.288 -1.428 1882 749 -261
C 2.084 2.118 -1.204 2972 3439 -3450
C 2.851 1.330 -0.262 -2778 -2980 2794
C 1.739 0.253 0.406 -37 610 -3088
C 0.411 0.987 0.726 1547 -113 -2029
C -0.624 0.201 1.425 6579 -5327 1734
C -0.917 -1.122 0.708 1391 2171 3632
C -2.011 -1.149 -0.014 -4090 2001 -3032
C -2.393 -2.264 -0.713 640 -2237 286
C -1.669 -3.451 -0.531 62 -2261 -698
C -0.541 -3.477 0.372 -2630 492 -2205
C -0.247 -2.284 0.982 3285 -1630 1173
H -0.572 0.803 -1.200 -497 -556 66
H 0.477 2.967 -2.239 -156 -635 641
H 2.805 2.744 -1.931 -1670 -1307 1453
H 3.613 0.727 -0.753 176 328 223
H 3.188 1.850 0.654 352 170 -916
H 2.179 -0.223 1.245 219 -498 852
H 1.474 -0.521 -0.397 702 794 1132
H 0.682 1.819 1.280 364 1733 1395
H -0.067 -0.063 2.474 -1303 297 -2167
H -1.381 0.718 1.735 -4858 2943 1144
H -2.655 -0.221 -0.186 1119 -1197 459
H -3.257 -2.271 -1.323 -634 78 -519
H -1.993 -4.457 -1.114 827 2570 1461
H 0.036 -4.369 0.462 266 -327 357
H 0.681 -2.383 1.631 -1339 913 -575

Bond to hydrogen, length, relaxed length, force on H away from its neighbour:
C4–H17 1.078 1.089 562
C5–H18 1.102 1.082 -819
C6–H19 1.200 1.082 -2565
C7–H20 1.089 1.092 -159
C7–H21 1.106 1.094 -572
C8–H22 1.060 1.092 989
C8–H23 1.146 1.093 -1491
C9–H24 1.036 1.093 2234
C10–H25 1.217 1.091 -2529
C10–H26 0.968 1.093 5739
C12–H27 1.143 1.083 -1672
C13–H28 1.058 1.082 817
C14–H29 1.207 1.081 -3070
C15–H30 1.066 1.081 448
C16–H31 1.137 1.083 -1501

O=C(O)C[C@H](CO)c1ccc(Cl)cc1

Energy above the relaxed shape: 466 meV

25
positions, forces
O -1.380 2.532 -2.259 -1964 1800 593
C -0.537 1.722 -2.397 1641 -1428 -1226
O -0.181 1.296 -3.636 1113 -1017 1224
C 0.233 1.067 -1.302 847 -376 148
C -0.551 -0.086 -0.635 -358 -352 -1535
C -1.984 0.390 -0.253 1572 -1354 1522
O -1.984 1.622 0.393 -256 -1237 2148
C 0.277 -0.675 0.476 -705 412 -374
C 0.978 -1.869 0.309 -1196 1150 -1304
C 1.701 -2.369 1.331 2065 -2415 1042
C 1.763 -1.714 2.560 436 -734 -656
Cl 2.736 -2.354 3.847 -215 90 -195
C 1.079 -0.542 2.697 575 1098 3700
C 0.339 -0.017 1.688 -398 72 -613
H -0.707 1.738 -4.275 -903 769 -806
H 1.196 0.673 -1.685 -589 331 214
H 0.425 1.830 -0.547 62 -57 -61
H -0.676 -0.868 -1.431 22 453 669
H -2.358 -0.383 0.431 -183 379 -5
H -2.612 0.406 -1.090 -831 4 -1424
H -1.940 2.261 -0.267 99 1869 -1747
H 0.906 -2.334 -0.665 201 -313 119
H 2.279 -3.320 1.189 -642 1028 235
H 1.127 -0.026 3.714 -108 -672 -1585
H -0.213 0.877 1.864 -286 499 -82

Bond to hydrogen, length, relaxed length, force on H away from its neighbour:
O3–H15 0.938 0.966 1417
C4–H16 1.109 1.087 -703
C4–H17 1.090 1.088 -71
C5–H18 1.123 1.094 -792
C6–H19 1.098 1.089 -208
C6–H20 1.047 1.093 1638
O7–H21 0.920 0.964 2557
C9–H22 1.082 1.083 14
C10–H23 1.122 1.080 -1232
C13–H24 1.141 1.080 -1721
C14–H25 1.065 1.081 553